Conformers of C=C[C@@H]1N[C@@H](Cl)CC[C@@]1(C(=O)NCNC)C(=O)OC (computed, isolated molecules, atoms numbered as in the SMILES, hydrogens last, ±0.4 kJ/mol)

conformer: shape | ΔE (kJ/mol)
1: C1-C2-C3-N4 -9°; C8-C9-C10-O11 -9°; C9-C10-N12-C13 -175°; C10-N12-C13-N14 65°; N12-C13-N14-C15 57°; hydrogen bond N12-H···O17 2.28 Å | 0.00
2: C1-C2-C3-N4 -19°; C8-C9-C10-O11 -8°; C9-C10-N12-C13 -175°; C10-N12-C13-N14 73°; N12-C13-N14-C15 178°; C2 on C3 axial; Cl6 on C5 equatorial; C10 on C9 equatorial; C16 on C9 axial | 1.99
3: C1-C2-C3-N4 -15°; C8-C9-C10-O11 173°; C9-C10-N12-C13 -171°; C10-N12-C13-N14 69°; N12-C13-N14-C15 174°; C2 on C3 axial; Cl6 on C5 equatorial; C10 on C9 equatorial; C16 on C9 axial | 7.47
4: C1-C2-C3-N4 -129°; C8-C9-C10-O11 -48°; C9-C10-N12-C13 174°; C10-N12-C13-N14 -67°; N12-C13-N14-C15 -174°; hydrogen bond N4-H···O11 2.26 Å; hydrogen bond N12-H···O17 1.87 Å | 7.57
5: C1-C2-C3-N4 -5°; C8-C9-C10-O11 -67°; C9-C10-N12-C13 -179°; C10-N12-C13-N14 74°; N12-C13-N14-C15 177°; C2 on C3 equatorial; Cl6 on C5 axial; C10 on C9 axial; C16 on C9 equatorial; hydrogen bond N4-H···O11 2.21 Å | 8.49